**Conformers of CN[C@@H]1[C@H](C)[C@@H](C#CC2CCCCCC2)CN[C@H]1S, computed (gas phase, atoms numbered as in the SMILES, hydrogens last, ±0.004 eV)**

| conformer | shape | energy above the lowest (eV) |
| --- | --- | --- |
| 1 | C1-N2-C3-C4 -157°; N17-C18-S19-H47 -55°; N2 on C3 axial; C5 on C4 equatorial; C7 on C6 equatorial; S19 on C18 axial | 0.000 |
| 2 | C1-N2-C3-C4 -155°; N17-C18-S19-H47 -53°; N2 on C3 axial; C5 on C4 equatorial; C7 on C6 equatorial; S19 on C18 axial | 0.001 |
| 3 | C1-N2-C3-C4 -156°; N17-C18-S19-H47 71°; N2 on C3 axial; C5 on C4 equatorial; C7 on C6 equatorial; S19 on C18 axial | 0.027 |
| 4 | C1-N2-C3-C4 -155°; N17-C18-S19-H47 -82°; N2 on C3 axial; C5 on C4 equatorial; C7 on C6 equatorial; S19 on C18 axial | 0.029 |
| 5 | C1-N2-C3-C4 -157°; N17-C18-S19-H47 78°; N2 on C3 axial; C5 on C4 equatorial; C7 on C6 equatorial; S19 on C18 axial | 0.059 |